Reaction energies, computed (gas phase, 298.15 K, machine-learned potential, ±0.6 kcal/mol)

{"reaction": "O=S(CBr)CC(F)(F)F + O -> FC(F)(F)CSCBr + OO", "heat_of_reaction_kcal_per_mol": 46.0}
{"reaction": "FC(F)(F)C(Cl)SCBr + Cl -> FC(F)(F)CSCBr + ClCl", "heat_of_reaction_kcal_per_mol": 22.4}
{"reaction": "CC(F)(F)F + CSCBr -> FC(F)(F)CSCBr + C", "heat_of_reaction_kcal_per_mol": 1.0}
{"reaction": "FC(F)(F)CSC(Cl)Br + Cl -> FC(F)(F)CSCBr + ClCl", "heat_of_reaction_kcal_per_mol": 23.2}
{"reaction": "FC(F)(F)CSCC1(Cl)CC1 + Cl -> FC(F)(F)CSCC1CC1 + ClCl", "heat_of_reaction_kcal_per_mol": 28.9}
{"reaction": "CCCCSCC(F)(F)F -> FC(F)(F)CSCC1CC1 + [H][H]", "heat_of_reaction_kcal_per_mol": 35.1}
{"reaction": "O=S(CC1CC1)CC(F)(F)F + O -> FC(F)(F)CSCC1CC1 + OO", "heat_of_reaction_kcal_per_mol": 48.6}
{"reaction": "FC(F)(F)C(Cl)SCC1CC1 + Cl -> FC(F)(F)CSCC1CC1 + ClCl", "heat_of_reaction_kcal_per_mol": 23.5}
{"reaction": "OCSCC(F)(F)F + Cl -> FC(F)(F)CSCCl + O", "heat_of_reaction_kcal_per_mol": -3.0}
{"reaction": "CC(F)(F)F + CSCCl -> FC(F)(F)CSCCl + C", "heat_of_reaction_kcal_per_mol": 0.9}
{"reaction": "FC(F)(F)C(Cl)SCCl + Cl -> FC(F)(F)CSCCl + ClCl", "heat_of_reaction_kcal_per_mol": 22.4}
{"reaction": "O=S(CCl)CC(F)(F)F + O -> FC(F)(F)CSCCl + OO", "heat_of_reaction_kcal_per_mol": 45.9}
{"reaction": "CC(F)(F)F + CSCS -> FC(F)(F)CSCS + C", "heat_of_reaction_kcal_per_mol": 0.2}
{"reaction": "FC(F)(F)CSC(S)Cl + Cl -> FC(F)(F)CSCS + ClCl", "heat_of_reaction_kcal_per_mol": 24.7}
{"reaction": "CCSCS + FC(F)F -> FC(F)(F)CSCS + C", "heat_of_reaction_kcal_per_mol": -7.4}
{"reaction": "FC(F)(F)C(Cl)SCS + Cl -> FC(F)(F)CSCS + ClCl", "heat_of_reaction_kcal_per_mol": 22.8}